## Isomers of C4H14N2OSi (computed, gas phase, 298.15 K, from a machine-learned potential, ±1.5 kJ/mol)

isomer	relative enthalpy (kJ/mol)
CN(C)[C@@](N)(O)C[SiH3]	0.0
CN(C)C[C@@](N)(O)[SiH3]	46.6